Computed bond dissociation enthalpies (gas phase, 298.15 K, some bonds left out, ±0.02 eV)

COC(=O)C(O)c1ccccc1:

{"bond": "C-H", "radicals_formed": "COC(=O)[C](O)c1ccccc1 + [H] (hydrogen atom)", "bond_dissociation_enthalpy_ev": 3.312}
{"bond": "C-C", "radicals_formed": "CO[C]=O + O[CH]c1ccccc1", "bond_dissociation_enthalpy_ev": 3.394}
{"bond": "C-O", "radicals_formed": "COC(=O)[CH]c1ccccc1 + [OH] (hydroxyl radical)", "bond_dissociation_enthalpy_ev": 3.459}
{"bond": "C-C", "radicals_formed": "COC(=O)[CH]O + [c]1ccccc1 (phenyl radical)", "bond_dissociation_enthalpy_ev": 3.799}
{"bond": "C-H", "radicals_formed": "[CH2]OC(=O)C(O)c1ccccc1 + [H] (hydrogen atom)", "bond_dissociation_enthalpy_ev": 4.344}
{"bond": "C-O", "radicals_formed": "C[O] (methoxy radical) + O=[C]C(O)c1ccccc1", "bond_dissociation_enthalpy_ev": 4.434}
{"bond": "O-H", "radicals_formed": "COC(=O)C([O])c1ccccc1 + [H] (hydrogen atom)", "bond_dissociation_enthalpy_ev": 4.789}
{"bond": "C-H", "radicals_formed": "COC(=O)C(O)c1c[c]ccc1 + [H] (hydrogen atom)", "bond_dissociation_enthalpy_ev": 4.887}
{"bond": "C-H", "radicals_formed": "COC(=O)C(O)c1cc[c]cc1 + [H] (hydrogen atom)", "bond_dissociation_enthalpy_ev": 4.896}
{"bond": "C-H", "radicals_formed": "COC(=O)C(O)c1[c]cccc1 + [H] (hydrogen atom)", "bond_dissociation_enthalpy_ev": 4.899}

NCc1ccccc1Cl:

{"bond": "C-N", "radicals_formed": "[NH2] (amino radical) + [CH2]c1ccccc1Cl", "bond_dissociation_enthalpy_ev": 3.200}
{"bond": "C-H", "radicals_formed": "N[CH]c1ccccc1Cl + [H] (hydrogen atom)", "bond_dissociation_enthalpy_ev": 3.489}
{"bond": "C-Cl", "radicals_formed": "NCc1[c]cccc1 + [Cl] (chlorine atom)", "bond_dissociation_enthalpy_ev": 4.231}
{"bond": "C-C", "radicals_formed": "[CH2]N + Clc1[c]cccc1", "bond_dissociation_enthalpy_ev": 4.238}
{"bond": "N-H", "radicals_formed": "[NH]Cc1ccccc1Cl + [H] (hydrogen atom)", "bond_dissociation_enthalpy_ev": 4.334}
{"bond": "C-H", "radicals_formed": "NCc1[c]cccc1Cl + [H] (hydrogen atom)", "bond_dissociation_enthalpy_ev": 4.881}
{"bond": "C-H", "radicals_formed": "NCc1cc[c]cc1Cl + [H] (hydrogen atom)", "bond_dissociation_enthalpy_ev": 4.906}
{"bond": "C-H", "radicals_formed": "NCc1c[c]ccc1Cl + [H] (hydrogen atom)", "bond_dissociation_enthalpy_ev": 4.908}
{"bond": "C-H", "radicals_formed": "NCc1ccc[c]c1Cl + [H] (hydrogen atom)", "bond_dissociation_enthalpy_ev": 4.951}

NC(=O)[SiH2]OCc1ccc(N)cc1:

{"bond": "C-O", "radicals_formed": "NC(=O)[SiH2][O] + [CH2]c1ccc(N)cc1", "bond_dissociation_enthalpy_ev": 3.390}
{"bond": "C-Si", "radicals_formed": "N[C]=O + Nc1ccc(CO[SiH2])cc1", "bond_dissociation_enthalpy_ev": 3.565}
{"bond": "C-H", "radicals_formed": "NC(=O)[SiH2]O[CH]c1ccc(N)cc1 + [H] (hydrogen atom)", "bond_dissociation_enthalpy_ev": 3.687}
{"bond": "N-H", "radicals_formed": "[NH]c1ccc(CO[SiH2]C(N)=O)cc1 + [H] (hydrogen atom)", "bond_dissociation_enthalpy_ev": 3.998}
{"bond": "Si-H", "radicals_formed": "NC(=O)[SiH]OCc1ccc(N)cc1 + [H] (hydrogen atom)", "bond_dissociation_enthalpy_ev": 4.022}
{"bond": "C-N", "radicals_formed": "[NH2] (amino radical) + Nc1ccc(CO[SiH2][C]=O)cc1", "bond_dissociation_enthalpy_ev": 4.033}
{"bond": "C-C", "radicals_formed": "[CH2]O[SiH2]C(N)=O + Nc1cc[c]cc1", "bond_dissociation_enthalpy_ev": 4.481}
{"bond": "N-H", "radicals_formed": "[NH]C(=O)[SiH2]OCc1ccc(N)cc1 + [H] (hydrogen atom)", "bond_dissociation_enthalpy_ev": 4.551}
{"bond": "C-N", "radicals_formed": "NC(=O)[SiH2]OCc1cc[c]cc1 + [NH2] (amino radical)", "bond_dissociation_enthalpy_ev": 4.566}
{"bond": "C-H", "radicals_formed": "NC(=O)[SiH2]OCc1[c]cc(N)cc1 + [H] (hydrogen atom)", "bond_dissociation_enthalpy_ev": 4.901}
{"bond": "C-H", "radicals_formed": "NC(=O)[SiH2]OCc1c[c]c(N)cc1 + [H] (hydrogen atom)", "bond_dissociation_enthalpy_ev": 4.914}
{"bond": "O-Si", "radicals_formed": "NC(=O)[SiH2] + Nc1ccc(C[O])cc1", "bond_dissociation_enthalpy_ev": 5.071}

NCC1CC1B(O)O:

{"bond": "C-N", "radicals_formed": "[NH2] (amino radical) + [CH2]C1CC1B(O)O", "bond_dissociation_enthalpy_ev": 3.585}
{"bond": "C-C", "radicals_formed": "[CH2]N + OB(O)C1[CH]C1", "bond_dissociation_enthalpy_ev": 3.957}
{"bond": "C-H", "radicals_formed": "N[CH]C1CC1B(O)O + [H] (hydrogen atom)", "bond_dissociation_enthalpy_ev": 4.068}
{"bond": "N-H", "radicals_formed": "[NH]CC1CC1B(O)O + [H] (hydrogen atom)", "bond_dissociation_enthalpy_ev": 4.348}
{"bond": "C-H", "radicals_formed": "NCC1C[C]1B(O)O + [H] (hydrogen atom)", "bond_dissociation_enthalpy_ev": 4.528}
{"bond": "C-H", "radicals_formed": "NC[C]1CC1B(O)O + [H] (hydrogen atom)", "bond_dissociation_enthalpy_ev": 4.639}
{"bond": "C-H", "radicals_formed": "NCC1[CH]C1B(O)O + [H] (hydrogen atom)", "bond_dissociation_enthalpy_ev": 4.827}
{"bond": "O-H", "radicals_formed": "NCC1CC1B([O])O + [H] (hydrogen atom)", "bond_dissociation_enthalpy_ev": 4.945}
{"bond": "C-B", "radicals_formed": "NCC1[CH]C1 + O[B]O", "bond_dissociation_enthalpy_ev": 4.965}
{"bond": "B-O", "radicals_formed": "NCC1CC1[B]O + [OH] (hydroxyl radical)", "bond_dissociation_enthalpy_ev": 6.425}

COC(C=O)CC(F)F:

{"bond": "C-C", "radicals_formed": "CO[CH]C=O + [CH2]C(F)F", "bond_dissociation_enthalpy_ev": 3.294}
{"bond": "C-O", "radicals_formed": "C[O] (methoxy radical) + O=C[CH]CC(F)F", "bond_dissociation_enthalpy_ev": 3.299}
{"bond": "C-C", "radicals_formed": "CO[CH]CC(F)F + [CH]=O (formyl radical)", "bond_dissociation_enthalpy_ev": 3.339}
{"bond": "C-H", "radicals_formed": "CO[C](C=O)CC(F)F + [H] (hydrogen atom)", "bond_dissociation_enthalpy_ev": 3.546}
{"bond": "C-O", "radicals_formed": "[CH3] (methyl radical) + [O]C(C=O)CC(F)F", "bond_dissociation_enthalpy_ev": 3.622}
{"bond": "C-H", "radicals_formed": "COC([C]=O)CC(F)F + [H] (hydrogen atom)", "bond_dissociation_enthalpy_ev": 3.842}
{"bond": "C-C", "radicals_formed": "[CH2]C(C=O)OC + F[CH]F", "bond_dissociation_enthalpy_ev": 4.147}
{"bond": "C-H", "radicals_formed": "[CH2]OC(C=O)CC(F)F + [H] (hydrogen atom)", "bond_dissociation_enthalpy_ev": 4.224}
{"bond": "C-H", "radicals_formed": "COC(C=O)C[C](F)F + [H] (hydrogen atom)", "bond_dissociation_enthalpy_ev": 4.445}
{"bond": "C-H", "radicals_formed": "COC([CH]C(F)F)C=O + [H] (hydrogen atom)", "bond_dissociation_enthalpy_ev": 4.470}
{"bond": "C-F", "radicals_formed": "COC(C=O)C[CH]F + [F] (fluorine atom)", "bond_dissociation_enthalpy_ev": 5.255}

Cc1ccncc1C#N:

{"bond": "C-H", "radicals_formed": "[CH2]c1ccncc1C#N + [H] (hydrogen atom)", "bond_dissociation_enthalpy_ev": 3.941}
{"bond": "C-C", "radicals_formed": "[CH3] (methyl radical) + N#Cc1[c]ccnc1", "bond_dissociation_enthalpy_ev": 4.627}
{"bond": "C-H", "radicals_formed": "Cc1c[c]ncc1C#N + [H] (hydrogen atom)", "bond_dissociation_enthalpy_ev": 4.680}
{"bond": "C-H", "radicals_formed": "Cc1ccn[c]c1C#N + [H] (hydrogen atom)", "bond_dissociation_enthalpy_ev": 4.710}
{"bond": "C-H", "radicals_formed": "Cc1[c]cncc1C#N + [H] (hydrogen atom)", "bond_dissociation_enthalpy_ev": 4.935}
{"bond": "C-C", "radicals_formed": "Cc1[c]cncc1 + [C]#N", "bond_dissociation_enthalpy_ev": 5.812}

COc1ccc(-c2cncs2)cc1:

{"bond": "C-O", "radicals_formed": "[CH3] (methyl radical) + [O]c1ccc(-c2cncs2)cc1", "bond_dissociation_enthalpy_ev": 2.702}
{"bond": "C-H", "radicals_formed": "[CH2]Oc1ccc(-c2cncs2)cc1 + [H] (hydrogen atom)", "bond_dissociation_enthalpy_ev": 4.239}
{"bond": "C-O", "radicals_formed": "C[O] (methoxy radical) + [c]1ccc(-c2cncs2)cc1", "bond_dissociation_enthalpy_ev": 4.436}
{"bond": "C-H", "radicals_formed": "COc1ccc(-c2cn[c]s2)cc1 + [H] (hydrogen atom)", "bond_dissociation_enthalpy_ev": 4.815}
{"bond": "C-H", "radicals_formed": "COc1c[c]c(-c2cncs2)cc1 + [H] (hydrogen atom)", "bond_dissociation_enthalpy_ev": 4.878}
{"bond": "C-H", "radicals_formed": "COc1[c]cc(-c2cncs2)cc1 + [H] (hydrogen atom)", "bond_dissociation_enthalpy_ev": 4.890}
{"bond": "C-H", "radicals_formed": "COc1ccc(-c2[c]ncs2)cc1 + [H] (hydrogen atom)", "bond_dissociation_enthalpy_ev": 4.938}
{"bond": "C-C", "radicals_formed": "COc1cc[c]cc1 + [c]1cncs1", "bond_dissociation_enthalpy_ev": 5.425}

O=Cc1csc(-c2ccccc2)n1:

{"bond": "C-H", "radicals_formed": "O=[C]c1csc(-c2ccccc2)n1 + [H] (hydrogen atom)", "bond_dissociation_enthalpy_ev": 4.005}
{"bond": "C-C", "radicals_formed": "[CH]=O (formyl radical) + [c]1csc(-c2ccccc2)n1", "bond_dissociation_enthalpy_ev": 4.357}
{"bond": "C-H", "radicals_formed": "O=Cc1csc(-c2[c]cccc2)n1 + [H] (hydrogen atom)", "bond_dissociation_enthalpy_ev": 4.875}
{"bond": "C-H", "radicals_formed": "O=Cc1csc(-c2c[c]ccc2)n1 + [H] (hydrogen atom)", "bond_dissociation_enthalpy_ev": 4.896}
{"bond": "C-H", "radicals_formed": "O=Cc1csc(-c2cc[c]cc2)n1 + [H] (hydrogen atom)", "bond_dissociation_enthalpy_ev": 4.906}
{"bond": "C-H", "radicals_formed": "O=Cc1[c]sc(-c2ccccc2)n1 + [H] (hydrogen atom)", "bond_dissociation_enthalpy_ev": 5.205}
{"bond": "C-C", "radicals_formed": "O=Cc1cs[c]n1 + [c]1ccccc1 (phenyl radical)", "bond_dissociation_enthalpy_ev": 5.209}